Computed proton affinities (gas phase, 298.15 K, machine-learned potential, ±1.9 kJ/mol):

**O=C(O)c1nnco1**

| ion formed | atom | proton affinity (kJ/mol) |
| --- | --- | --- |
| O=C(O)c1[nH+]nco1 | N | 832.2 |
| O=C(O)c1n[nH+]co1 | N | 823.6 |
| OC(=[OH+])c1nnco1 | O | 762.1 |
| O=C([OH2+])c1nnco1 | O | 681.0 |

**O=C(O)c1nncs1**

| ion formed | atom | proton affinity (kJ/mol) |
| --- | --- | --- |
| O=C(O)c1[nH+]ncs1 | N | 859.2 |
| O=C(O)c1n[nH+]cs1 | N | 854.6 |
| OC(=[OH+])c1nncs1 | O | 789.0 |
| O=C([OH2+])c1nncs1 | O | 710.1 |

**O=C(O)c1nnno1**

| ion formed | atom | proton affinity (kJ/mol) |
| --- | --- | --- |
| O=C(O)c1[nH+]nno1 | N | 773.1 |
| O=C(O)c1n[nH+]no1 | N | 733.0 |
| OC(=[OH+])c1nnno1 | O | 716.9 |
| O=C(O)c1nn[nH+]o1 | N | 687.7 |
| O=C([OH2+])c1nnno1 | O | 636.9 |